Computed enthalpies of homolysis of CS(=O)(=O)c1nc(C2CC2)c[nH]1 (isolated molecules, 298.15 K, ±0.5 kcal/mol)

bond: radicals formed, enthalpy of homolysis (kcal/mol)
C-S: [CH3] + O=[S](=O)c1nc(C2CC2)c[nH]1, 73.8
C-S: C[S](=O)=O + [c]1nc(C2CC2)c[nH]1, 85.4
N-H: CS(=O)(=O)C1=NC(C2CC2)=C[N]1 + [H], 95.4
C-H: CS(=O)(=O)c1nc([C]2CC2)c[nH]1 + [H], 101.5
C-H: [CH2]S(=O)(=O)c1nc(C2CC2)c[nH]1 + [H], 104.5
C-H: CS(=O)(=O)c1nc(C2[CH]C2)c[nH]1 + [H], 110.3
C-C: CS(=O)(=O)c1n[c]c[nH]1 + [CH]1CC1, 120.3
C-H: CS(=O)(=O)c1nc(C2CC2)[c][nH]1 + [H], 120.9